## Conformers (computed, isolated molecules, atoms numbered as in the SMILES, hydrogens last, ±0.4 kJ/mol)

### C=Cc1ccc(C(=O)C[C@@H]2C[C@@H](/C=C/Cl)C[C@H](OCC)S2)cc1

| conformer | shape | relative energy (kJ/mol) |
| --- | --- | --- |
| 1 | C1-C2-C3-C4 7°; C5-C6-C7-O8 -161°; C6-C7-C9-C10 62°; C7-C9-C10-C11 180°; C11-C12-C13-C14 -119°; C9 on C10 axial; C13 on C12 equatorial; O18 on C17 axial | 0.00 |
| 2 | C1-C2-C3-C4 -11°; C5-C6-C7-O8 2°; C6-C7-C9-C10 173°; C7-C9-C10-C11 -69°; C11-C12-C13-C14 120°; C9 on C10 axial; C13 on C12 equatorial; O18 on C17 axial | 12.46 |
| 3 | C1-C2-C3-C4 -174°; C5-C6-C7-O8 -9°; C6-C7-C9-C10 -73°; C7-C9-C10-C11 -50°; C11-C12-C13-C14 -112°; C9 on C10 axial; C13 on C12 equatorial; O18 on C17 axial | 13.41 |
| 4 | C1-C2-C3-C4 -1°; C5-C6-C7-O8 -178°; C6-C7-C9-C10 174°; C7-C9-C10-C11 -73°; C11-C12-C13-C14 -122°; C9 on C10 equatorial; C13 on C12 axial; O18 on C17 equatorial | 14.64 |
| 5 | C1-C2-C3-C4 9°; C5-C6-C7-O8 170°; C6-C7-C9-C10 -68°; C7-C9-C10-C11 -56°; C11-C12-C13-C14 110° | 26.07 |

### C=Cc1ccc(C(=O)C[C@@H]2C[C@@H](/C=C\Cl)C[C@@H](OCC)S2)cc1

| conformer | shape | relative energy (kJ/mol) |
| --- | --- | --- |
| 1 | C1-C2-C3-C4 -1°; C5-C6-C7-O8 23°; C6-C7-C9-C10 57°; C7-C9-C10-C11 -179°; C11-C12-C13-C14 -82°; C9 on C10 equatorial; C13 on C12 axial; O18 on C17 axial | 0.00 |
| 2 | C1-C2-C3-C4 -175°; C5-C6-C7-O8 4°; C6-C7-C9-C10 173°; C7-C9-C10-C11 -67°; C11-C12-C13-C14 -114° | 14.67 |
| 3 | C1-C2-C3-C4 173°; C5-C6-C7-O8 -176°; C6-C7-C9-C10 172°; C7-C9-C10-C11 -69°; C11-C12-C13-C14 -113° | 23.58 |
| 4 | C1-C2-C3-C4 178°; C5-C6-C7-O8 -171°; C6-C7-C9-C10 95°; C7-C9-C10-C11 49°; C11-C12-C13-C14 -135° | 27.95 |
| 5 | C1-C2-C3-C4 -7°; C5-C6-C7-O8 -178°; C6-C7-C9-C10 175°; C7-C9-C10-C11 -68°; C11-C12-C13-C14 -120° | 28.59 |

### C=Cc1ccc(C(=O)C[C@@H]2C[C@H](/C=C/Cl)C[C@@H](OCC)S2)cc1

| conformer | shape | relative energy (kJ/mol) |
| --- | --- | --- |
| 1 | C1-C2-C3-C4 -2°; C5-C6-C7-O8 173°; C6-C7-C9-C10 -166°; C7-C9-C10-C11 -163°; C11-C12-C13-C14 118°; C9 on C10 equatorial; C13 on C12 equatorial; O18 on C17 axial | 0.00 |
| 2 | C1-C2-C3-C4 1°; C5-C6-C7-O8 -177°; C6-C7-C9-C10 172°; C7-C9-C10-C11 -72°; C11-C12-C13-C14 119°; C9 on C10 equatorial; C13 on C12 equatorial; O18 on C17 axial | 1.39 |
| 3 | C1-C2-C3-C4 179°; C5-C6-C7-O8 175°; C6-C7-C9-C10 -167°; C7-C9-C10-C11 -162°; C11-C12-C13-C14 -5°; C9 on C10 equatorial; C13 on C12 equatorial; O18 on C17 axial | 2.08 |
| 4 | C1-C2-C3-C4 177°; C5-C6-C7-O8 174°; C6-C7-C9-C10 -73°; C7-C9-C10-C11 -67°; C11-C12-C13-C14 118°; C9 on C10 equatorial; C13 on C12 equatorial; O18 on C17 axial | 3.43 |
| 5 | C1-C2-C3-C4 180°; C5-C6-C7-O8 173°; C6-C7-C9-C10 -168°; C7-C9-C10-C11 -163°; C11-C12-C13-C14 119°; C9 on C10 equatorial; C13 on C12 equatorial; O18 on C17 axial | 3.66 |